Computed conformers (gas phase, atoms numbered as in the SMILES, hydrogens last, ±0.1 kcal/mol):

**ONC[C@@H](O)Oc1ncnc(Cl)n1**

conformer: shape | energy above the lowest (kcal/mol)
- 1: H14-O1-N2-C3 125°; O1-N2-C3-C4 58°; N2-C3-C4-O5 62°; C3-C4-O5-H19 -166°; C3-C4-O6-C7 174°; hydrogen bond O5-H···N13 2.23 Å | 0.00
- 2: H14-O1-N2-C3 126°; O1-N2-C3-C4 58°; N2-C3-C4-O5 63°; C3-C4-O5-H19 -169°; C3-C4-O6-C7 175°; hydrogen bond O5-H···N8 2.19 Å | 0.26
- 3: H14-O1-N2-C3 -125°; O1-N2-C3-C4 -175°; N2-C3-C4-O5 65°; C3-C4-O5-H19 -168°; C3-C4-O6-C7 175°; hydrogen bond O5-H···N13 2.19 Å | 1.42
- 4: H14-O1-N2-C3 105°; O1-N2-C3-C4 -91°; N2-C3-C4-O5 -54°; C3-C4-O5-H19 40°; C3-C4-O6-C7 78° | 2.03
- 5: H14-O1-N2-C3 -132°; O1-N2-C3-C4 79°; N2-C3-C4-O5 74°; C3-C4-O5-H19 -168°; C3-C4-O6-C7 174°; hydrogen bond O5-H···N8 2.20 Å | 2.51

**N#CC/C=N/OC(=O)C[SiH3]**

- 1: C2-C3-C4-N5 127°; C4-N5-O6-C7 -178°; N5-O6-C7-O8 3°; O6-C7-C9-Si10 92° | 0.00
- 2: C2-C3-C4-N5 -127°; C4-N5-O6-C7 180°; N5-O6-C7-O8 1°; O6-C7-C9-Si10 92° | 0.01
- 3: C2-C3-C4-N5 125°; C4-N5-O6-C7 177°; N5-O6-C7-O8 1°; O6-C7-C9-Si10 87° | 0.03
- 4: C2-C3-C4-N5 0°; C4-N5-O6-C7 -178°; N5-O6-C7-O8 -180°; O6-C7-C9-Si10 82° | 0.39
- 5: C2-C3-C4-N5 125°; C4-N5-O6-C7 177°; N5-O6-C7-O8 180°; O6-C7-C9-Si10 -83° | 0.59

**O=C(O)[C@@H]1O[C@@H]2CCCN[C@]23SCCC[C@@H]13**

- 1: O1-C2-O3-H17 179°; O1-C2-C4-O5 -171°; O5 on C6 equatorial; S12 on C11 axial; C16 on C11 equatorial; N10 on C11 axial; C6 on C11 equatorial; C4 on C16 equatorial; hydrogen bond O3-H···O5 1.95 Å | 0.00
- 2: O1-C2-O3-H17 1°; O1-C2-C4-O5 -165°; O5 on C6 equatorial; S12 on C11 axial; C16 on C11 equatorial; N10 on C11 axial; C6 on C11 equatorial; C4 on C16 equatorial | 0.76
- 3: O1-C2-O3-H17 179°; O1-C2-C4-O5 -171°; hydrogen bond O3-H···O5 1.95 Å | 1.21
- 4: O1-C2-O3-H17 1°; O1-C2-C4-O5 -160°; O5 on C6 equatorial; S12 on C11 axial; C16 on C11 equatorial; N10 on C11 axial; C6 on C11 equatorial; C4 on C16 equatorial | 2.02
- 5: O1-C2-O3-H17 -2°; O1-C2-C4-O5 125° | 2.39

**O=C(O)[C@@H]1O[C@H]2CCCN[C@@]23SCCC[C@@H]13**

- 1: O1-C2-O3-H17 178°; O1-C2-C4-O5 179°; O5 on C6 equatorial; S12 on C11 axial; C16 on C11 equatorial; N10 on C11 axial; C6 on C11 equatorial; C4 on C16 axial; hydrogen bond O3-H···O5 1.91 Å | 0.00
- 2: O1-C2-O3-H17 0°; O1-C2-C4-O5 -157°; O5 on C6 equatorial; S12 on C11 axial; C16 on C11 equatorial; N10 on C11 axial; C6 on C11 equatorial; C4 on C16 axial | 1.96
- 3: O1-C2-O3-H17 1°; O1-C2-C4-O5 22°; O5 on C6 equatorial; S12 on C11 axial; C16 on C11 equatorial; N10 on C11 axial; C6 on C11 equatorial; C4 on C16 axial | 2.22
- 4: O1-C2-O3-H17 179°; O1-C2-C4-O5 175°; hydrogen bond O3-H···O5 1.93 Å | 4.31
- 5: O1-C2-O3-H17 178°; O1-C2-C4-O5 -178°; hydrogen bond O3-H···O5 1.91 Å | 5.51

**O=C(Nc1cc2cnoc2nn1)[C@@H]1CSC[C@@H]1C(F)F**

- 1: O1-C2-N3-C4 -4°; C2-N3-C4-C5 3°; O1-C2-C13-C14 -143°; C16-C17-C18-F19 -51° | 0.00
- 2: O1-C2-N3-C4 -1°; C2-N3-C4-C5 -2°; O1-C2-C13-C14 108°; C16-C17-C18-F19 -177° | 0.10
- 3: O1-C2-N3-C4 3°; C2-N3-C4-C5 -8°; O1-C2-C13-C14 33°; C16-C17-C18-F19 65° | 0.88
- 4: O1-C2-N3-C4 7°; C2-N3-C4-C5 -5°; O1-C2-C13-C14 19°; C16-C17-C18-F19 55° | 1.18
- 5: O1-C2-N3-C4 -4°; C2-N3-C4-C5 0°; O1-C2-C13-C14 -135°; C16-C17-C18-F19 -61° | 1.59

**O=C(Nc1cc2cnoc2nn1)[C@@H]1CSC[C@H]1C(F)F**

- 1: O1-C2-N3-C4 -2°; C2-N3-C4-C5 -1°; O1-C2-C13-C14 88°; C16-C17-C18-F19 -54° | 0.00
- 2: O1-C2-N3-C4 -3°; C2-N3-C4-C5 5°; O1-C2-C13-C14 103°; C16-C17-C18-F19 63° | 0.04
- 3: O1-C2-N3-C4 2°; C2-N3-C4-C5 1°; O1-C2-C13-C14 61°; C16-C17-C18-F19 -62° | 0.77
- 4: O1-C2-N3-C4 0°; C2-N3-C4-C5 -5°; O1-C2-C13-C14 116°; C16-C17-C18-F19 174° | 0.90
- 5: O1-C2-N3-C4 3°; C2-N3-C4-C5 -5°; O1-C2-C13-C14 18°; C16-C17-C18-F19 178° | 1.13